## Bond strengths of CN(C)C=NO (calculated, gas phase, 298.15 K, machine-learned potential, ±1.8 kJ/mol)

{"bond": "N-O", "radicals_formed": "CN(C)C=[N] + [OH]", "bond_dissociation_enthalpy_kj_per_mol": 260.1}
{"bond": "C-N", "radicals_formed": "[CH3] + C[N]C=NO", "bond_dissociation_enthalpy_kj_per_mol": 281.6}
{"bond": "O-H", "radicals_formed": "CN(C)C=N[O] + [H]", "bond_dissociation_enthalpy_kj_per_mol": 364.4}
{"bond": "C-H", "radicals_formed": "[CH2]N(C)C=NO + [H]", "bond_dissociation_enthalpy_kj_per_mol": 383.9}
{"bond": "C-N", "radicals_formed": "C[N]C + [CH]=NO", "bond_dissociation_enthalpy_kj_per_mol": 389.1}
{"bond": "C-H", "radicals_formed": "CN(C)[C]=NO + [H]", "bond_dissociation_enthalpy_kj_per_mol": 437.6}